Molecules in contact (computed, isolated molecules, best geometry found, against the relaxed molecules far apart, from a machine-learned potential, ±0.4 kJ/mol)

{"pair": "CC(=O)OCS with acetonitrile, CC#N", "binding_energy_kj_per_mol": 20}

18
CC(=O)OCS and CC#N, binding energy 20 kJ/mol
C -2.1504 -0.8704 1.2781
C -1.3448 -0.1387 0.2496
O -0.2672 -0.4829 -0.1705
O -1.9805 0.9719 -0.1562
C -1.2585 1.7994 -1.0781
S -0.0952 2.9138 -0.2890
H -1.6456 -1.7904 1.5488
H -2.2697 -0.2366 2.1545
H -3.1425 -1.0834 0.8869
H -2.0153 2.4130 -1.5533
H -0.7530 1.1772 -1.8084
H 0.9168 2.0435 -0.1752
C 2.6124 -1.6079 -0.2186
C 2.7836 -0.1760 -0.0147
N 2.9200 0.9604 0.1435
H 2.3709 -2.0843 0.7274
H 1.7905 -1.7725 -0.9084
H 3.5283 -2.0361 -0.6163